Distorted molecules: calculated positions (Å), displacements from the relaxed shape (Å), forces (eV/Å, ±0.009) and work on the way back, half of force times distance (eV); atoms in the order of the SMILES, hydrogens last

## C[S@@](=O)/C=C/N=[N+]=[N-]

atom x y z dx dy dz Fx Fy Fz work
C1 0.270 2.317 0.675 0.000 0.000 0.000 -0.030 0.043 -0.001 0.000
S2 -0.777 0.946 1.179 0.000 0.000 0.000 0.134 -0.039 0.048 0.000
O3 -1.934 0.928 0.253 0.000 0.000 0.000 -0.030 -0.014 -0.055 0.000
C4 0.319 -0.341 0.656 0.000 0.000 0.000 -0.333 0.582 0.319 0.000
C5 -0.114 -1.179 -0.286 0.000 0.000 0.000 -0.564 1.227 0.697 0.000
N6 0.730 -2.191 -0.614 0.051 0.071 0.087 -0.742 -3.769 -3.540 0.307
N7 0.169 -2.974 -1.582 0.000 0.000 0.000 1.199 1.550 1.984 0.000
N8 -0.169 -3.702 -2.378 0.000 0.000 0.000 0.340 0.508 0.609 0.000
H9 -0.263 3.230 0.929 0.000 0.000 0.000 0.004 0.020 -0.002 0.000
H10 1.212 2.270 1.220 0.000 0.000 0.000 -0.002 -0.011 -0.004 0.000
H11 0.430 2.248 -0.398 0.000 0.000 0.000 0.001 -0.007 0.003 0.000
H12 1.264 -0.451 1.171 0.000 0.000 0.000 -0.023 -0.015 -0.019 0.000
H13 -1.087 -1.027 -0.739 0.000 0.000 0.000 0.047 -0.073 -0.041 0.000

Sum of the work: 0.307 eV. Energy above the relaxed shape: 0.362 eV

## C=C(C)CC(=O)C(=O)CF

atom x y z dx dy dz Fx Fy Fz work
C1 1.783 -1.266 0.396 0.000 0.000 0.000 0.026 -0.013 -0.018 0.000
C2 0.474 -1.430 0.206 0.000 0.000 0.000 -0.030 -0.017 -0.024 0.000
C3 -0.100 -2.301 -0.870 0.000 0.000 0.000 0.014 0.012 0.039 0.000
C4 -0.534 -0.680 1.054 0.000 0.000 0.000 -0.029 -0.015 0.004 0.000
C5 -0.964 0.525 0.265 0.000 0.000 0.000 0.019 -0.029 0.022 0.000
O6 -1.892 0.548 -0.514 0.000 0.000 0.000 -0.002 0.011 -0.019 0.000
C7 -0.116 1.794 0.425 0.000 0.000 0.000 -0.040 0.055 0.101 0.000
O8 0.702 1.902 1.302 0.000 0.000 0.000 0.016 -0.012 0.012 0.000
C9 -0.418 2.884 -0.579 0.000 0.000 0.000 -1.001 2.007 5.635 0.000
F10 0.393 3.962 -0.361 0.000 0.000 0.000 0.080 0.132 0.057 0.000
H11 2.161 -0.615 1.172 0.000 0.000 0.000 0.005 0.008 0.017 0.000
H12 2.503 -1.782 -0.224 0.000 0.000 0.000 -0.008 0.006 0.002 0.000
H13 -0.677 -3.117 -0.432 0.000 0.000 0.000 0.000 0.003 0.001 0.000
H14 0.684 -2.723 -1.493 0.000 0.000 0.000 0.009 -0.009 -0.007 0.000
H15 -0.786 -1.734 -1.502 0.000 0.000 0.000 -0.013 0.007 -0.014 0.000
H16 -0.080 -0.360 1.988 0.000 0.000 0.000 0.001 0.001 -0.001 0.000
H17 -1.413 -1.295 1.245 0.000 0.000 0.000 0.016 0.011 -0.008 0.000
H18 -0.276 2.548 -1.467 -0.019 0.046 0.121 0.961 -2.183 -5.913 0.417
H19 -1.462 3.184 -0.490 0.000 0.000 0.000 -0.024 0.024 0.109 0.000

Sum of the work: 0.417 eV. Energy above the relaxed shape: 0.367 eV

## COC(=O)[C@@H]1C[C@@H]1/C=C\CCl

atom x y z dx dy dz Fx Fy Fz work
C1 -0.591 2.372 -1.975 0.098 -0.040 -0.125 -1.843 1.748 7.972 0.624
O2 0.423 1.648 -1.174 0.073 0.155 0.318 -3.121 0.124 -4.058 0.750
C3 -0.171 0.397 -1.425 -0.111 0.172 -0.077 38.881 8.587 10.523 1.825
O4 -1.067 0.036 -1.587 0.125 0.179 -0.042 -35.112 -12.213 -7.377 3.133
C5 1.069 -0.559 -0.932 0.021 0.082 -0.048 0.701 -2.899 0.880 0.133
C6 0.890 -2.251 -0.995 0.021 -0.123 -0.007 -12.644 11.204 5.569 0.841
C7 0.827 -1.543 0.417 0.050 -0.049 0.060 0.281 0.872 -4.670 0.154
C8 -0.481 -1.375 1.085 0.048 0.034 0.021 2.223 -3.355 -3.209 0.037
C9 -0.745 -0.445 1.885 0.082 0.058 -0.113 -7.138 -0.345 4.751 0.571
C10 0.002 0.556 2.438 -0.090 -0.027 0.010 7.074 -0.364 2.354 0.302
Cl11 -0.434 2.033 2.022 0.176 -0.155 0.016 -3.606 7.087 -1.505 0.879
H12 -1.511 2.429 -1.186 -0.064 -0.002 -0.115 1.521 -0.254 -1.677 -0.048
H13 -1.088 2.059 -2.776 0.057 -0.059 0.016 -0.616 -2.061 -3.741 -0.013
H14 -0.393 3.356 -1.933 -0.188 -0.020 0.004 1.487 3.225 -0.721 0.173
H15 2.163 -0.218 -0.998 0.126 0.002 -0.021 -1.947 -0.369 -0.003 0.123
H16 -0.082 -2.410 -1.441 -0.019 0.037 -0.008 0.178 -0.598 -0.015 0.013
H17 1.622 -2.643 -1.229 -0.119 0.073 -0.002 12.240 -7.103 -4.063 0.983
H18 1.778 -1.603 0.901 0.132 0.001 -0.091 0.020 -0.004 0.844 0.037
H19 -1.216 -2.078 0.807 0.066 0.061 0.012 -0.787 -0.730 -0.125 0.049
H20 -1.850 -0.532 2.552 -0.048 -0.014 0.087 2.796 0.326 -2.382 0.173
H21 1.059 0.763 1.961 0.003 0.230 0.029 -0.990 -2.481 1.478 0.265
H22 0.024 0.521 3.553 -0.209 -0.082 0.048 0.402 -0.398 -0.826 0.046

Sum of the work: 11.049 eV. Energy above the relaxed shape: 10.015 eV